**Conformers (calculated, gas phase, atoms numbered as in the SMILES, hydrogens last, ±0.4 kJ/mol)**

N[C@]1(CO)CC[C@H](C(=O)CCCO)C[C@@H](C(F)(F)F)CC1

conformer: shape, ΔE (kJ/mol)
- 1: H22-N1-C2-C3 164°; N1-C2-C3-O4 -55°; C2-C3-O4-H26 42°; C6-C7-C8-O9 -90°; C7-C8-C10-C11 -169°; hydrogen bond O4-H···N1 2.17 Å, 0.00
- 2: H22-N1-C2-C3 79°; N1-C2-C3-O4 -54°; C2-C3-O4-H26 76°; C6-C7-C8-O9 -100°; C7-C8-C10-C11 -147°, 1.44
- 3: H22-N1-C2-C3 -46°; N1-C2-C3-O4 59°; C2-C3-O4-H26 -176°; C6-C7-C8-O9 -15°; C7-C8-C10-C11 -82°; hydrogen bond O13-H···O9 2.13 Å, 4.72
- 4: H22-N1-C2-C3 162°; N1-C2-C3-O4 -54°; C2-C3-O4-H26 42°; C6-C7-C8-O9 -40°; C7-C8-C10-C11 178°; hydrogen bond O4-H···N1 2.18 Å, 4.96
- 5: H22-N1-C2-C3 76°; N1-C2-C3-O4 -68°; C2-C3-O4-H26 89°; C6-C7-C8-O9 -50°; C7-C8-C10-C11 -111°; hydrogen bond O13-H···O4 2.03 Å, 6.62

N[C@]1(CO)CC[C@@H](C(=O)CCCO)C[C@H](C(F)(F)F)CC1

- 1: H22-N1-C2-C3 53°; N1-C2-C3-O4 58°; C2-C3-O4-H26 -74°; C6-C7-C8-O9 93°; C7-C8-C10-C11 165°; hydrogen bond O13-H···O9 2.21 Å, 0.00
- 2: H22-N1-C2-C3 -164°; N1-C2-C3-O4 -55°; C2-C3-O4-H26 76°; C6-C7-C8-O9 29°; C7-C8-C10-C11 -163°; hydrogen bond O13-H···O9 1.86 Å, 5.50
- 3: H22-N1-C2-C3 169°; N1-C2-C3-O4 -52°; C2-C3-O4-H26 40°; C6-C7-C8-O9 126°; C7-C8-C10-C11 -56°; hydrogen bond O4-H···N1 2.16 Å, 9.19
- 4: H22-N1-C2-C3 -56°; N1-C2-C3-O4 57°; C2-C3-O4-H26 -175°; C6-C7-C8-O9 29°; C7-C8-C10-C11 -170°, 9.87
- 5: H22-N1-C2-C3 47°; N1-C2-C3-O4 -59°; C2-C3-O4-H26 173°; C6-C7-C8-O9 -116°; C7-C8-C10-C11 -110°; hydrogen bond O13-H···O9 2.08 Å, 11.68

N[C@]1(CO)CC[C@@H](C(=O)CCCO)C[C@@H](C(F)(F)F)CC1

- 1: H22-N1-C2-C3 166°; N1-C2-C3-O4 -54°; C2-C3-O4-H26 42°; C6-C7-C8-O9 91°; C7-C8-C10-C11 158°; hydrogen bond O4-H···N1 2.20 Å, 0.00
- 2: H22-N1-C2-C3 -78°; N1-C2-C3-O4 54°; C2-C3-O4-H26 -77°; C6-C7-C8-O9 36°; C7-C8-C10-C11 -162°; hydrogen bond O13-H···O9 2.29 Å, 6.19
- 3: H22-N1-C2-C3 -61°; N1-C2-C3-O4 -60°; C2-C3-O4-H26 81°; C6-C7-C8-O9 -118°; C7-C8-C10-C11 155°, 14.56
- 4: H22-N1-C2-C3 60°; N1-C2-C3-O4 59°; C2-C3-O4-H26 -79°; C6-C7-C8-O9 41°; C7-C8-C10-C11 -169°, 15.07

N[C@]1(CO)CCN[C@]1(S)/C=N/O

- 1: H13-N1-C2-C3 -45°; N1-C2-C3-O4 45°; C2-C3-O4-H17 47°; N7-C8-S9-H23 -42°; N7-C8-C10-N11 -148°; hydrogen bond O4-H···N11 1.95 Å, 0.00
- 2: H13-N1-C2-C3 167°; N1-C2-C3-O4 -60°; C2-C3-O4-H17 46°; N7-C8-S9-H23 46°; N7-C8-C10-N11 -5°; hydrogen bond O4-H···N1 2.27 Å, 1.28
- 3: H13-N1-C2-C3 -171°; N1-C2-C3-O4 61°; C2-C3-O4-H17 -177°; N7-C8-S9-H23 -42°; N7-C8-C10-N11 -5°; hydrogen bond N7-H···N11 2.18 Å, 2.24
- 4: H13-N1-C2-C3 -52°; N1-C2-C3-O4 60°; C2-C3-O4-H17 -174°; N7-C8-S9-H23 66°; N7-C8-C10-N11 14°, 4.31
- 5: H13-N1-C2-C3 41°; N1-C2-C3-O4 -176°; C2-C3-O4-H17 -45°; N7-C8-S9-H23 -70°; N7-C8-C10-N11 6°; hydrogen bond O4-H···N7 2.02 Å, 5.10

N[C@]1(CO)CCN[C@@]1(S)/C=N/O

- 1: H13-N1-C2-C3 -77°; N1-C2-C3-O4 -53°; C2-C3-O4-H17 39°; N7-C8-S9-H23 165°; N7-C8-C10-N11 3°; hydrogen bond O4-H···N1 2.15 Å, 0.00
- 2: H13-N1-C2-C3 92°; N1-C2-C3-O4 57°; C2-C3-O4-H17 -46°; N7-C8-S9-H23 180°; N7-C8-C10-N11 6°; hydrogen bond O4-H···N1 2.23 Å, 3.49
- 3: H13-N1-C2-C3 175°; N1-C2-C3-O4 -59°; C2-C3-O4-H17 43°; N7-C8-S9-H23 169°; N7-C8-C10-N11 -7°; hydrogen bond O4-H···N1 2.25 Å, 4.77
- 4: H13-N1-C2-C3 -69°; N1-C2-C3-O4 51°; C2-C3-O4-H17 -78°; N7-C8-S9-H23 147°; N7-C8-C10-N11 -144°, 4.83
- 5: H13-N1-C2-C3 -48°; N1-C2-C3-O4 -174°; C2-C3-O4-H17 -41°; N7-C8-S9-H23 -154°; N7-C8-C10-N11 143°; hydrogen bond O4-H···N7 1.98 Å, 5.18

N[C@]1(CO)CCN[C@@]1(S)/C=N\O

- 1: H13-N1-C2-C3 -178°; N1-C2-C3-O4 -171°; C2-C3-O4-H17 -47°; N7-C8-S9-H23 76°; N7-C8-C10-N11 -47°; hydrogen bond O4-H···N7 2.00 Å; hydrogen bond N7-H···O12 2.19 Å, 0.00
- 2: H13-N1-C2-C3 166°; N1-C2-C3-O4 -62°; C2-C3-O4-H17 170°; N7-C8-S9-H23 161°; N7-C8-C10-N11 173°; hydrogen bond O12-H···N1 1.75 Å, 3.00
- 3: H13-N1-C2-C3 165°; N1-C2-C3-O4 43°; C2-C3-O4-H17 -72°; N7-C8-S9-H23 63°; N7-C8-C10-N11 -52°; hydrogen bond N7-H···O12 2.16 Å, 3.76
- 4: H13-N1-C2-C3 -176°; N1-C2-C3-O4 53°; C2-C3-O4-H17 -172°; N7-C8-S9-H23 66°; N7-C8-C10-N11 -49°; hydrogen bond N7-H···O12 2.14 Å, 8.30
- 5: H13-N1-C2-C3 178°; N1-C2-C3-O4 -58°; C2-C3-O4-H17 43°; N7-C8-S9-H23 -58°; N7-C8-C10-N11 -43°; hydrogen bond O4-H···N1 2.24 Å; hydrogen bond N7-H···O12 2.17 Å, 11.14